Electron affinities of radicals (computed, isolated molecules, 298.15 K, machine-learned potential, ±2 kJ/mol)

radical                      anion                         electron affinity (kJ/mol)
N#C[C]1CCCC(CO)N1            N#C[C-]1CCCC(CO)N1            104.9
N#CC1CCCC(C[O])N1            N#CC1CCCC(C[O-])N1            229.1
N#CC1CCCC(CO)[N]1            N#CC1CCCC(CO)[N-]1            193.5
N#C[C]1CCCC(Cc2ccccc2)N1     N#C[C-]1CCCC(Cc2ccccc2)N1     91.5
N#CC1CCCC(Cc2ccccc2)[N]1     N#CC1CCCC(Cc2ccccc2)[N-]1     175.2
N#C[C]1CCCC(F)N1             N#C[C-]1CCCC(F)N1             107.6
N#C[C]1CCCC(S)N1             N#C[C-]1CCCC(S)N1             116.4
N#CC1CCCC([S])N1             N#CC1CCCC([S-])N1             241.2
N#C[C]1CCCCN1                N#C[C-]1CCCCN1                88.3
N#CC1CCCC[N]1                N#CC1CCCC[N-]1                148.1
[NH]C(=O)C1CCCC(C(F)(F)F)N1  [NH-]C(=O)C1CCCC(C(F)(F)F)N1  322.3
NC(=O)C1CCCC(C(F)(F)F)[N]1   NC(=O)C1CCCC(C(F)(F)F)[N-]1   188.8
[NH]C(=O)C1CCCC(C(N)=O)N1    [NH-]C(=O)C1CCCC(C(N)=O)N1    322.2
NC(=O)C1CCCC(C(N)=O)[N]1     NC(=O)C1CCCC(C(N)=O)[N-]1     189.3